Isomers of C7H16O3Si, computed (isolated molecules, 298.15 K, ±2 kJ/mol)

isomer: enthalpy above the lowest of these (kJ/mol)
- C[Si](C)(C)CC(=O)OCCO: 44.5
- C[C@@H](C[SiH3])OC(=O)CCCO: 170.8
- CO[C@@](O)(CC=O)[Si](C)(C)C: 157.9
- CC(C)(C)CO[SiH2]CC(=O)O: 0.0
- CCOC(=O)OC[Si](C)(C)C: 56.5
- CC(=O)OC[C@@H](O)[Si](C)(C)C: 66.3
- C[Si](C)(C)[C@@H](O)C(=O)CCO: 100.2
- C[Si](C)(C)COCCC(=O)O: 76.6
- CC(=O)O[C@@H](CO)[Si](C)(C)C: 65.7
- CO[C@@H](C[Si](C)(C)C)C(=O)O: 69.2
- CC(C)(C)[SiH2]OCCC(=O)O: 25.2
- C[Si](C)(C)C(O)(O)C[C@@H]1CO1: 196.9